Conformers of C1CC([C@@H]2COCO2)C1 (calculated, isolated molecules, atoms numbered as in the SMILES, hydrogens last, ±0.1 kcal/mol)

conformer: shape; relative energy (kcal/mol)
1: C2-C3-C4-C5 64°; 0.00
2: C2-C3-C4-C5 164°; 0.03
3: C2-C3-C4-C5 -71°; 0.84
4: C2-C3-C4-C5 170°; 0.94
5: C2-C3-C4-C5 -79°; 1.35